Computed electron affinities of radicals (gas phase, 298.15 K, ±0.4 kcal/mol):

radical	anion	electron affinity (kcal/mol)
CC[C](C)C(N)=O	CC[C-](C)C(N)=O	28.9
CCC(C)C([NH])=O	CCC(C)C([NH-])=O	66.2
CCC(C)[CH]C#N	CCC(C)[CH-]C#N	33.2
CCC(C)[CH]C(=O)O	CCC(C)[CH-]C(=O)O	40.9
CCC(C)CC([O])=O	CCC(C)CC(=O)[O-]	77.9